Tautomeric equilibria (computed, gas phase, 298.15 K, from a machine-learned potential, ±0.02 eV):

{"tautomer_a": "CCCNC(=O)C(N)CC", "tautomer_b": "CCCNC(O)=C(N)CC", "delta_h_a_to_b_ev": 1.117, "delta_g_a_to_b_ev": 1.102}
{"tautomer_a": "CCCNC(=O)C(N)CC", "tautomer_b": "CCCNC(O)C(=N)CC", "delta_h_a_to_b_ev": 0.962, "delta_g_a_to_b_ev": 0.959}
{"tautomer_a": "CCCNC(=O)C(N)CC", "tautomer_b": "CC=C(N)C(O)NCCC", "delta_h_a_to_b_ev": 1.096, "delta_g_a_to_b_ev": 1.059}
{"tautomer_a": "CCCNC(=O)C(N)CC", "tautomer_b": "CCCN=C(O)C(N)CC", "delta_h_a_to_b_ev": 0.605, "delta_g_a_to_b_ev": 0.596}